Bond dissociation enthalpy by substituent (calculated, gas phase, 298.15 K, ±0.6 kcal/mol):

| substituent | molecule | product | bond dissociation enthalpy (kcal/mol) |
| --- | --- | --- | --- |
| mercapto | CC(=O)NCNC(=O)NCS | CC(=O)N[CH]NC(=O)NCS + [H] | 92.9 |
| nitro | CC(=O)NCNC(=O)NC[N+](=O)[O-] | CC(=O)N[CH]NC(=O)NC[N+](=O)[O-] + [H] | 93.2 |
| chloro | CC(=O)NCNC(=O)NCCl | CC(=O)N[CH]NC(=O)NCCl + [H] | 93.3 |
| bromo | CC(=O)NCNC(=O)NCBr | CC(=O)N[CH]NC(=O)NCBr + [H] | 93.3 |
| carboxy | CC(=O)NCNC(=O)NCC(=O)O | CC(=O)N[CH]NC(=O)NCC(=O)O + [H] | 93.4 |
| trifluoromethyl | CC(=O)NCNC(=O)NCC(F)(F)F | CC(=O)N[CH]NC(=O)NCC(F)(F)F + [H] | 93.5 |
| ethyl | CCCNC(=O)NCNC(C)=O | CCCNC(=O)N[CH]NC(C)=O + [H] | 93.6 |
| formyl | CC(=O)NCNC(=O)NCC=O | CC(=O)N[CH]NC(=O)NCC=O + [H] | 93.6 |
| hydroxy | CC(=O)NCNC(=O)NCO | CC(=O)N[CH]NC(=O)NCO + [H] | 93.6 |
| ethynyl | C#CCNC(=O)NCNC(C)=O | C#CCNC(=O)N[CH]NC(C)=O + [H] | 93.6 |
| cyclopropyl | CC(=O)NCNC(=O)NCC1CC1 | CC(=O)N[CH]NC(=O)NCC1CC1 + [H] | 93.7 |
| tert-butyl | CC(=O)NCNC(=O)NCC(C)(C)C | CC(=O)N[CH]NC(=O)NCC(C)(C)C + [H] | 93.8 |
| methoxycarbonyl | COC(=O)CNC(=O)NCNC(C)=O | COC(=O)CNC(=O)N[CH]NC(C)=O + [H] | 93.8 |
| acetyl | CC(=O)CNC(=O)NCNC(C)=O | CC(=O)CNC(=O)N[CH]NC(C)=O + [H] | 93.9 |
| cyano | CC(=O)NCNC(=O)NCC#N | CC(=O)N[CH]NC(=O)NCC#N + [H] | 93.9 |
| carbamoyl | CC(=O)NCNC(=O)NCC(N)=O | CC(=O)N[CH]NC(=O)NCC(N)=O + [H] | 94.0 |
| acetamido | CC(=O)NCNC(=O)NCNC(C)=O | CC(=O)N[CH]NC(=O)NCNC(C)=O + [H] | 94.2 |
| methylsulfonyl | CC(=O)NCNC(=O)NCS(C)(=O)=O | CC(=O)N[CH]NC(=O)NCS(C)(=O)=O + [H] | 94.4 |
| isopropyl | CC(=O)NCNC(=O)NCC(C)C | CC(=O)N[CH]NC(=O)NCC(C)C + [H] | 94.5 |
| methyl | CCNC(=O)NCNC(C)=O | CCNC(=O)N[CH]NC(C)=O + [H] | 94.6 |
| benzyl | CC(=O)NCNC(=O)NCCc1ccccc1 | CC(=O)N[CH]NC(=O)NCCc1ccccc1 + [H] | 94.7 |
| methylthio | CSCNC(=O)NCNC(C)=O | CSCNC(=O)N[CH]NC(C)=O + [H] | 94.7 |
| methoxy | COCNC(=O)NCNC(C)=O | COCNC(=O)N[CH]NC(C)=O + [H] | 94.8 |
| phenyl | CC(=O)NCNC(=O)NCc1ccccc1 | CC(=O)N[CH]NC(=O)NCc1ccccc1 + [H] | 94.9 |
| hydroxymethyl | CC(=O)NCNC(=O)NCCO | CC(=O)N[CH]NC(=O)NCCO + [H] | 94.9 |
| vinyl | C=CCNC(=O)NCNC(C)=O | C=CCNC(=O)N[CH]NC(C)=O + [H] | 95.0 |
| dimethylamino | CC(=O)NCNC(=O)NCN(C)C | CC(=O)N[CH]NC(=O)NCN(C)C + [H] | 95.0 |
| H | CNC(=O)NCNC(C)=O | CNC(=O)N[CH]NC(C)=O + [H] | 95.0 |
| acetoxy | CC(=O)NCNC(=O)NCOC(C)=O | CC(=O)N[CH]NC(=O)NCOC(C)=O + [H] | 95.4 |
| amino | CC(=O)NCNC(=O)NCN | CC(=O)N[CH]NC(=O)NCN + [H] | 96.9 |
| aminomethyl | CC(=O)NCNC(=O)NCCN | CC(=O)N[CH]NC(=O)NCCN + [H] | 98.4 |
| fluoro | CC(=O)NCNC(=O)NCF | CC(=O)N[CH]NC(=O)NCF + [H] | 99.8 |

| substituent | molecule | product | bond dissociation enthalpy (kcal/mol) |
| --- | --- | --- | --- |
| dimethylamino | CN(C)c1cccc(S(=O)(=O)NCS)c1 | CN(C)c1[c]ccc(S(=O)(=O)NCS)c1 + [H] | 111.6 |
| tert-butyl | CC(C)(C)c1cccc(S(=O)(=O)NCS)c1 | CC(C)(C)c1[c]ccc(S(=O)(=O)NCS)c1 + [H] | 111.8 |
| cyclopropyl | O=S(=O)(NCS)c1cccc(C2CC2)c1 | O=S(=O)(NCS)c1cc[c]c(C2CC2)c1 + [H] | 112.0 |
| carbamoyl | NC(=O)c1cccc(S(=O)(=O)NCS)c1 | NC(=O)c1[c]ccc(S(=O)(=O)NCS)c1 + [H] | 112.2 |
| isopropyl | CC(C)c1cccc(S(=O)(=O)NCS)c1 | CC(C)c1[c]ccc(S(=O)(=O)NCS)c1 + [H] | 112.4 |
| vinyl | C=Cc1cccc(S(=O)(=O)NCS)c1 | C=Cc1[c]ccc(S(=O)(=O)NCS)c1 + [H] | 112.6 |
| methyl | Cc1cccc(S(=O)(=O)NCS)c1 | Cc1[c]ccc(S(=O)(=O)NCS)c1 + [H] | 112.9 |
| phenyl | O=S(=O)(NCS)c1cccc(-c2ccccc2)c1 | O=S(=O)(NCS)c1cc[c]c(-c2ccccc2)c1 + [H] | 113.0 |
| ethyl | CCc1cccc(S(=O)(=O)NCS)c1 | CCc1[c]ccc(S(=O)(=O)NCS)c1 + [H] | 113.0 |
| hydroxymethyl | O=S(=O)(NCS)c1cccc(CO)c1 | O=S(=O)(NCS)c1cc[c]c(CO)c1 + [H] | 113.0 |
| aminomethyl | NCc1cccc(S(=O)(=O)NCS)c1 | NCc1[c]ccc(S(=O)(=O)NCS)c1 + [H] | 113.1 |
| H | O=S(=O)(NCS)c1ccccc1 | O=S(=O)(NCS)c1cc[c]cc1 + [H] | 113.2 |
| mercapto | O=S(=O)(NCS)c1cccc(S)c1 | O=S(=O)(NCS)c1cc[c]c(S)c1 + [H] | 113.4 |
| acetamido | CC(=O)Nc1cccc(S(=O)(=O)NCS)c1 | CC(=O)Nc1[c]ccc(S(=O)(=O)NCS)c1 + [H] | 113.5 |
| acetyl | CC(=O)c1cccc(S(=O)(=O)NCS)c1 | CC(=O)c1[c]ccc(S(=O)(=O)NCS)c1 + [H] | 113.5 |
| methoxy | COc1cccc(S(=O)(=O)NCS)c1 | COc1[c]ccc(S(=O)(=O)NCS)c1 + [H] | 113.6 |
| amino | Nc1cccc(S(=O)(=O)NCS)c1 | Nc1[c]ccc(S(=O)(=O)NCS)c1 + [H] | 113.6 |
| methylthio | CSc1cccc(S(=O)(=O)NCS)c1 | CSc1[c]ccc(S(=O)(=O)NCS)c1 + [H] | 113.7 |
| acetoxy | CC(=O)Oc1cccc(S(=O)(=O)NCS)c1 | CC(=O)Oc1[c]ccc(S(=O)(=O)NCS)c1 + [H] | 113.9 |
| hydroxy | O=S(=O)(NCS)c1cccc(O)c1 | O=S(=O)(NCS)c1cc[c]c(O)c1 + [H] | 114.0 |
| formyl | O=Cc1cccc(S(=O)(=O)NCS)c1 | O=Cc1[c]ccc(S(=O)(=O)NCS)c1 + [H] | 114.1 |
| methoxycarbonyl | COC(=O)c1cccc(S(=O)(=O)NCS)c1 | COC(=O)c1[c]ccc(S(=O)(=O)NCS)c1 + [H] | 114.4 |
| ethynyl | C#Cc1cccc(S(=O)(=O)NCS)c1 | C#Cc1[c]ccc(S(=O)(=O)NCS)c1 + [H] | 114.4 |
| bromo | O=S(=O)(NCS)c1cccc(Br)c1 | O=S(=O)(NCS)c1cc[c]c(Br)c1 + [H] | 114.5 |
| trifluoromethyl | O=S(=O)(NCS)c1cccc(C(F)(F)F)c1 | O=S(=O)(NCS)c1cc[c]c(C(F)(F)F)c1 + [H] | 114.7 |
| chloro | O=S(=O)(NCS)c1cccc(Cl)c1 | O=S(=O)(NCS)c1cc[c]c(Cl)c1 + [H] | 114.9 |
| cyano | N#Cc1cccc(S(=O)(=O)NCS)c1 | N#Cc1[c]ccc(S(=O)(=O)NCS)c1 + [H] | 114.9 |
| fluoro | O=S(=O)(NCS)c1cccc(F)c1 | O=S(=O)(NCS)c1cc[c]c(F)c1 + [H] | 115.1 |
| methylsulfonyl | CS(=O)(=O)c1cccc(S(=O)(=O)NCS)c1 | CS(=O)(=O)c1[c]ccc(S(=O)(=O)NCS)c1 + [H] | 115.1 |
| carboxy | O=C(O)c1cccc(S(=O)(=O)NCS)c1 | O=C(O)c1[c]ccc(S(=O)(=O)NCS)c1 + [H] | 115.2 |
| nitro | O=[N+]([O-])c1cccc(S(=O)(=O)NCS)c1 | O=[N+]([O-])c1[c]ccc(S(=O)(=O)NCS)c1 + [H] | 116.1 |

| substituent | molecule | product | bond dissociation enthalpy (kcal/mol) |
| --- | --- | --- | --- |
| vinyl | C=CC(C=O)CC#N | C=C[C](C=O)CC#N + [H] | 78.2 |
| acetamido | CC(=O)NC(C=O)CC#N | CC(=O)N[C](C=O)CC#N + [H] | 81.1 |
| phenoxy | N#CCC(C=O)Oc1ccccc1 | N#CC[C](C=O)Oc1ccccc1 + [H] | 84.1 |
| 4-pyridyl | N#CCC(C=O)c1ccncc1 | N#CC[C](C=O)c1ccncc1 + [H] | 84.6 |
| trimethylsilyl | C[Si](C)(C)C(C=O)CC#N | C[Si](C)(C)[C](C=O)CC#N + [H] | 91.4 |
| H | N#CCCC=O | N#CC[CH]C=O + [H] | 93.0 |